**Reaction energies (computed, isolated molecules, 298.15 K, ±0.6 kcal/mol)**

reaction: type | reaction enthalpy (kcal/mol) | ΔG (kcal/mol)
- Oc1csc(S)n1 + O[N+](=O)[O-] → O=[N+]([O-])c1sc(S)nc1O + O: nitration of the aromatic ring with nitric acid | -29.3 | -27.1
- Sc1csc(Br)n1 + O[N+](=O)[O-] → O=[N+]([O-])c1sc(Br)nc1S + O: nitration of the aromatic ring with nitric acid | -25.1 | -22.6
- Sc1csc(C2CC2)n1 + ClCl → Sc1csc(C2CC2Cl)n1 + Cl: chlorination of a saturated carbon | -27.7 | -27.2
- Sc1csc(Cl)n1 + ClCl → Sc1nc(Cl)sc1Cl + Cl: chlorination of the aromatic ring | -24.6 | -23.5
- Sc1cscn1 + ClCl → Sc1csc(Cl)n1 + Cl: chlorination of the aromatic ring | -26.3 | -26.1
- Sc1nc(Br)cs1 + O[N+](=O)[O-] → O=[N+]([O-])c1sc(S)nc1Br + O: nitration of the aromatic ring with nitric acid | -20.9 | -19.5